Calculated isomers (isolated molecules, 298.15 K)

**C14H26O (±1 kJ/mol)**

isomer: ΔH relative to the lowest isomer listed (kJ/mol)
C[C@@H]1O[C@H]2CCCC[C@@H]2C[C@@H]1C(C)(C)C: 3
C[C@@H]1O[C@@H]2CCCC[C@H]2C[C@@H]1C(C)(C)C: 12
C[C@@H]1O[C@@H]2CCCC[C@H]2C[C@H]1C(C)(C)C: 0
C[C@@H]1O[C@@H]2CCCC[C@@H]2C[C@H]1C(C)(C)C: 27

**C10H15F3O (±1 kJ/mol)**

C=C[C@@H]1CCC[C@H](C(F)(F)F)[C@@H]1CO: 10
C=C[C@@H]1CCC[C@H](C(F)(F)F)[C@H]1CO: 0
C=C[C@@H]1CCC[C@@H](C(F)(F)F)[C@@H]1CO: 7
C=C[C@@H]1CCC[C@@H](C(F)(F)F)[C@H]1CO: 13

**C15H15F3N2O2S (±4 kJ/mol)**

CN(C)c1cc(S(=O)(=O)Nc2ccccc2)ccc1C(F)(F)F: 95
Cc1scc(N(C)c2ccc(C(F)(F)F)cc2CO)c1C(N)=O: 0

**C12H15BO2 (±1 kJ/mol)**

OB(O)[C@@H]1C[C@H]1/C=C/Cc1ccccc1: 0
OB(O)[C@@H]1C[C@@H]1/C=C/Cc1ccccc1: 0
OB(O)[C@@H]1C[C@@H]1/C=C\Cc1ccccc1: 5
OB(O)[C@@H]1C[C@H]1/C=C\Cc1ccccc1: 3

**C8H6BrN (±1.9 kJ/mol)**

Brc1cc2ccccc2[nH]1: 14
N#CCc1cccc(Br)c1: 45
N#Cc1cccc(CBr)c1: 32
N#Cc1ccc(CBr)cc1: 32
Brc1c[nH]c2ccccc12: 13
Cc1cc(C#N)ccc1Br: 26
BrC=C=Cc1ccncc1: 196
Brc1cccc2cc[nH]c12: 0

**C6H6FNO (±1.7 kJ/mol)**

COc1ncccc1F: 31
OCc1cc(F)ccn1: 5
OCc1ccnc(F)c1: 0
COc1ccc(F)nc1: 34
OCc1ccc(F)nc1: 2
COc1cc(F)ccn1: 12
COc1ccnc(F)c1: 17
OCc1ccc(F)cn1: 15

**C11H19NOSi (±3 kJ/mol)**

C[Si](C)(C)C[C@@H]1C[C@H]2OCC[C@@]12C#N: 112
CCOCc1cccc([Si](C)(C)C)n1: 51
COc1nc([Si](C)(C)C)cc(C)c1C: 0

**C9H9ClS (±0.9 kJ/mol)**

S[C@@H]1C[C@@H]1c1ccc(Cl)cc1: 1
S[C@@H]1C[C@H]1c1ccc(Cl)cc1: 0